Computed isomers of C11H15N (gas phase, 298.15 K, ±0.2 kcal/mol)

{"isomer": "C/C(=C\\c1ccncc1)C(C)C", "enthalpy_above_the_lowest_of_these_kcal_per_mol": 0.0}
{"isomer": "C/C(=C/c1ccncc1)C(C)C", "enthalpy_above_the_lowest_of_these_kcal_per_mol": 0.4}